Calculated bonds broken and formed (isolated molecules, 298.15 K, bond dissociation enthalpies in kJ/mol, ±3 kJ/mol):

CC(C)(C)c1cccc(NCS(C)(=O)=O)c1 + hydrogen sulfide, S -> CC(C)(C)S + CS(=O)(=O)CNc1ccccc1
Broken: C-C in CC(C)(C)c1cccc(NCS(C)(=O)=O)c1 413.2, S-H in hydrogen sulfide, S 380.5
Formed: C-S in CC(C)(C)S 305.4, C-H in CS(=O)(=O)CNc1ccccc1 471.3
ΔH = 793.7 - 776.7 = 17.0 kJ/mol

CC(C)(C)c1cccc(NC[N+](=O)[O-])c1 + hydrogen chloride, Cl -> CC(C)(C)c1cccc(Cl)c1 + NC[N+](=O)[O-]
Broken: C-N in CC(C)(C)c1cccc(NC[N+](=O)[O-])c1 426.9, Cl-H in hydrogen chloride, Cl 431.1
Formed: C-Cl in CC(C)(C)c1cccc(Cl)c1 405.9, N-H in NC[N+](=O)[O-] 424.9
ΔH = 858.0 - 830.8 = 27.2 kJ/mol